Conformers of C=C/C=C(/CCl)C(=O)CC=C (computed, isolated molecules, atoms numbered as in the SMILES, hydrogens last, machine-learned potential, ±0.4 kJ/mol)

{"conformer": "1", "shape": "C1-C2-C3-C4 180°; C3-C4-C5-Cl6 -116°; C3-C4-C7-O8 27°; C4-C7-C9-C10 68°; C7-C9-C10-C11 -126°", "delta_e_kj_per_mol": 0.0}
{"conformer": "2", "shape": "C1-C2-C3-C4 179°; C3-C4-C5-Cl6 -114°; C3-C4-C7-O8 27°; C4-C7-C9-C10 173°; C7-C9-C10-C11 -127°", "delta_e_kj_per_mol": 1.5}
{"conformer": "3", "shape": "C1-C2-C3-C4 -179°; C3-C4-C5-Cl6 112°; C3-C4-C7-O8 -22°; C4-C7-C9-C10 -180°; C7-C9-C10-C11 -128°", "delta_e_kj_per_mol": 2.1}
{"conformer": "4", "shape": "C1-C2-C3-C4 -178°; C3-C4-C5-Cl6 -115°; C3-C4-C7-O8 -132°; C4-C7-C9-C10 -133°; C7-C9-C10-C11 130°", "delta_e_kj_per_mol": 2.3}
{"conformer": "5", "shape": "C1-C2-C3-C4 -179°; C3-C4-C5-Cl6 -94°; C3-C4-C7-O8 -37°; C4-C7-C9-C10 -80°; C7-C9-C10-C11 -109°", "delta_e_kj_per_mol": 6.1}